# Computed oxidation of dimethyl sulfide by the hydroperoxide with CSC by substituent (isolated molecules, 298.15 K, ±0.4 kcal/mol)

| substituent | molecule | product | reaction enthalpy (kcal/mol) |
| --- | --- | --- | --- |
| 2-oxopropyl | CC(=O)CCOO | CC(=O)CCO + CS(C)=O | -46.3 |
| trifluoromethoxy | OOCOC(F)(F)F | OCOC(F)(F)F + CS(C)=O | -46.3 |
| phenoxy | OOCOc1ccccc1 | OCOc1ccccc1 + CS(C)=O | -45.7 |
| hydroxymethyl | OCCOO | OCCO + CS(C)=O | -45.2 |
| 4-pyridyl | OOCc1ccncc1 | OCc1ccncc1 + CS(C)=O | -45.1 |
| 4-nitrophenyl | O=[N+]([O-])c1ccc(COO)cc1 | O=[N+]([O-])c1ccc(CO)cc1 + CS(C)=O | -45.1 |
| vinyl | C=CCOO | C=CCO + CS(C)=O | -45.1 |
| 4-cyanophenyl | N#Cc1ccc(COO)cc1 | N#Cc1ccc(CO)cc1 + CS(C)=O | -44.8 |
| H | COO (methyl hydroperoxide) | CO + CS(C)=O | -44.7 |
| 2-thienyl | OOCc1cccs1 | OCc1cccs1 + CS(C)=O | -44.6 |
| 4-(trifluoromethyl)phenyl | OOCc1ccc(C(F)(F)F)cc1 | OCc1ccc(C(F)(F)F)cc1 + CS(C)=O | -44.5 |
| dimethylamino | CN(C)COO | CN(C)CO + CS(C)=O | -44.3 |